Bond strengths (computed, isolated molecules, 298.15 K, some bonds left out, ±2 kJ/mol)

COC(=O)c1cc(F)no1

| bond | radicals formed | bond dissociation enthalpy (kJ/mol) |
| --- | --- | --- |
| C-O | [CH3] + [O]C(=O)c1cc(F)no1 | 381.9 |
| C-O | C[O] + O=[C]c1cc(F)no1 | 426.1 |
| C-C | CO[C]=O + Fc1c[c]on1 | 460.0 |
| C-F | COC(=O)c1c[c]no1 + [F] | 533.4 |
| C-H | [CH2]OC(=O)c1cc(F)no1 + [H] | 417.9 |
| C-H | COC(=O)c1[c]c(F)no1 + [H] | 518.6 |

OB(O)OCOc1ccccc1

| bond | radicals formed | bond dissociation enthalpy (kJ/mol) |
| --- | --- | --- |
| B-O | [OH] + O[B]OCOc1ccccc1 | 621.8 |
| B-O | O[B]O + [O]COc1ccccc1 | 564.4 |
| C-O | [O]B(O)O + [CH2]Oc1ccccc1 | 414.4 |
| C-O | [CH2]OB(O)O + [O]c1ccccc1 | 290.5 |
| C-O | [O]COB(O)O + [c]1ccccc1 | 416.2 |
| O-H | [O]B(O)OCOc1ccccc1 + [H] | 502.4 |
| C-H | OB(O)O[CH]Oc1ccccc1 + [H] | 410.3 |
| C-H | OB(O)OCOc1[c]cccc1 + [H] | 473.3 |
| C-H | OB(O)OCOc1c[c]ccc1 + [H] | 470.4 |
| C-H | OB(O)OCOc1cc[c]cc1 + [H] | 475.4 |

CS(=O)(=O)NCF

| bond | radicals formed | bond dissociation enthalpy (kJ/mol) |
| --- | --- | --- |
| C-S | [CH3] + O=[S](=O)NCF | 319.5 |
| N-S | C[S](=O)=O + [NH]CF | 315.9 |
| C-N | CS([NH])(=O)=O + [CH2]F | 396.7 |
| C-F | [CH2]NS(C)(=O)=O + [F] | 471.6 |
| C-H | [CH2]S(=O)(=O)NCF + [H] | 436.1 |
| N-H | CS(=O)(=O)[N]CF + [H] | 438.9 |
| C-H | CS(=O)(=O)N[CH]F + [H] | 421.8 |

C#CC(N)C(=O)OCCC

| bond | radicals formed | bond dissociation enthalpy (kJ/mol) |
| --- | --- | --- |
| C-C | [C]#C + CCCOC(=O)[CH]N | 428.1 |
| C-N | C#C[CH]C(=O)OCCC + [NH2] | 296.7 |
| C-C | C#C[CH]N + CCCO[C]=O | 303.8 |
| C-O | C#CC(N)[C]=O + CCC[O] | 420.1 |
| C-C | C#CC(N)C(=O)O[CH2] + [CH2]C | 377.3 |
| C-C | C#CC(N)C(=O)OC[CH2] + [CH3] | 381.6 |
| C-H | [C]#CC(N)C(=O)OCCC + [H] | 556.0 |
| C-H | C#C[C](N)C(=O)OCCC + [H] | 301.9 |
| N-H | C#CC([NH])C(=O)OCCC + [H] | 430.0 |
| C-H | C#CC(N)C(=O)O[CH]CC + [H] | 413.2 |
| C-H | C#CC(N)C(=O)OC[CH]C + [H] | 415.5 |
| C-H | C#CC(N)C(=O)OCC[CH2] + [H] | 425.9 |